Bonds broken and formed, computed (isolated molecules, 298.15 K, bond dissociation enthalpies in kcal/mol, machine-learned potential, ±0.6 kcal/mol)

C=C(C)c1nccc(-c2ccncc2)n1 + hydrogen fluoride (F) → Fc1ccncc1 + C=C(C)c1ncccn1; broken C-C in C=C(C)c1nccc(-c2ccncc2)n1 112.3, F-H in hydrogen fluoride (F) 136.3; formed C-F in Fc1ccncc1 126.2, C-H in C=C(C)c1ncccn1 105.7; ΔH 248.6 - 231.9 = 16.7 kcal/mol